Distorted molecules, calculated positions (Å), relaxed positions (Å), forces (meV/Å, ±9) and work on the way back, half of force times distance (meV). Atoms in the order of the SMILES, hydrogens last

**C=C(/C=C\C#CC)Cc1ccccc1**

atom	x (Å)	y (Å)	z (Å)	x0 (Å)	y0 (Å)	z0 (Å)	Fx (meV/Å)	Fy (meV/Å)	Fz (meV/Å)	work (meV)
C1	-2.959	0.021	-1.916	-2.974	0.020	-1.944	-290	-337	-1614	25
C2	-1.865	-0.514	-1.321	-1.895	-0.491	-1.327	-1223	956	22	29
C3	-1.019	-1.377	-2.085	-1.019	-1.374	-2.091	1311	-677	123	-1
C4	0.123	-2.039	-1.725	0.094	-2.034	-1.709	-2389	1521	434	42
C5	0.679	-2.030	-0.464	0.730	-2.020	-0.438	4443	-162	7029	204
C6	1.361	-2.055	0.644	1.346	-2.043	0.603	-4303	-119	-7387	183
C7	2.050	-2.061	1.866	2.066	-2.010	1.870	1785	2788	1573	89
C8	-1.620	-0.141	0.098	-1.618	-0.150	0.111	1060	195	454	3
C9	-0.443	0.809	0.350	-0.477	0.819	0.339	-827	388	-1333	23
C10	0.019	0.993	1.631	0.006	0.998	1.637	814	514	80	-4
C11	1.045	1.878	1.937	1.033	1.894	1.901	-278	351	-2346	47
C12	1.589	2.612	0.863	1.602	2.627	0.862	1297	1075	636	16
C13	1.142	2.468	-0.452	1.126	2.458	-0.432	-764	-1032	1549	27
C14	0.104	1.571	-0.690	0.090	1.563	-0.690	-146	-270	-515	2
H15	-3.657	0.699	-1.417	-3.659	0.676	-1.425	381	-304	-30	3
H16	-3.192	-0.216	-3.001	-3.192	-0.214	-2.978	306	295	1462	17
H17	-1.302	-1.517	-3.100	-1.328	-1.525	-3.120	-359	-46	-712	12
H18	0.563	-2.649	-2.427	0.579	-2.648	-2.457	981	-1176	-1536	30
H19	1.573	-2.655	2.599	1.589	-2.657	2.604	-467	-716	790	-1
H20	2.061	-0.957	2.283	2.081	-0.994	2.264	78	-2003	-660	44
H21	3.107	-2.376	1.766	3.094	-2.344	1.739	-586	119	11	6
H22	-1.381	-1.011	0.674	-1.409	-1.062	0.671	42	-787	316	19
H23	-2.529	0.247	0.535	-2.527	0.282	0.537	-228	368	-5	6
H24	-0.394	0.439	2.415	-0.428	0.423	2.446	-712	-880	1070	36
H25	1.386	2.002	2.926	1.391	2.022	2.913	355	161	890	-3
H26	2.409	3.356	1.059	2.406	3.320	1.062	-878	-884	-133	17
H27	1.568	3.003	-1.250	1.561	3.022	-1.245	495	673	-731	3
H28	-0.264	1.449	-1.718	-0.273	1.442	-1.702	102	-12	565	4

Sum of the work: 877 meV. Energy above the relaxed shape: 915 meV

**C=C[C@H](O/C=C\N(C)C)OC(C)=O**

atom	x (Å)	y (Å)	z (Å)	x0 (Å)	y0 (Å)	z0 (Å)	Fx (meV/Å)	Fy (meV/Å)	Fz (meV/Å)	work (meV)
C1	-2.924	-2.262	-0.418	-2.924	-2.262	-0.418	-23	16	-28	0
C2	-1.954	-2.369	0.484	-1.954	-2.369	0.484	13	-7	10	0
C3	-1.169	-1.215	1.011	-1.169	-1.215	1.011	89	-65	76	0
O4	-1.498	-0.054	0.311	-1.498	-0.054	0.311	395	489	-216	0
C5	-0.899	1.078	0.837	-0.899	1.078	0.837	1554	2122	79	0
C6	0.080	1.911	0.286	0.041	1.806	0.220	-3920	-9118	-4832	715
N7	0.708	1.626	-0.982	0.708	1.626	-0.982	169	1326	1506	0
C8	0.192	0.650	-1.928	0.192	0.650	-1.928	-246	107	401	0
C9	1.106	2.866	-1.624	1.106	2.866	-1.624	104	-63	-226	0
O10	0.219	-1.502	0.792	0.219	-1.502	0.792	-57	9	-19	0
C11	1.089	-1.142	1.773	1.089	-1.142	1.773	54	3	-18	0
C12	2.489	-1.152	1.243	2.489	-1.152	1.243	-24	-20	2	0
O13	0.762	-0.856	2.893	0.762	-0.856	2.893	-15	3	20	0
H14	-3.197	-1.301	-0.829	-3.197	-1.301	-0.829	0	-13	0	0
H15	-3.458	-3.137	-0.758	-3.458	-3.137	-0.758	0	12	5	0
H16	-1.677	-3.329	0.899	-1.677	-3.329	0.899	4	11	5	0
H17	-1.311	-1.075	2.085	-1.311	-1.075	2.085	-1	10	0	0
H18	-1.221	1.355	1.832	-1.221	1.355	1.832	-167	-173	101	0
H19	0.369	2.680	0.769	0.369	2.680	0.769	2027	5226	3190	0
H20	0.130	-0.327	-1.466	0.130	-0.327	-1.466	-1	-27	-9	0
H21	0.880	0.602	-2.771	0.880	0.602	-2.771	24	60	52	0
H22	-0.802	0.924	-2.300	-0.802	0.924	-2.300	-23	-11	-24	0
H23	0.260	3.381	-2.097	0.260	3.381	-2.097	-3	22	-16	0
H24	1.549	3.535	-0.889	1.549	3.535	-0.889	18	9	-30	0
H25	1.851	2.653	-2.389	1.851	2.653	-2.389	22	55	-39	0
H26	3.191	-1.048	2.061	3.191	-1.048	2.061	10	2	12	0
H27	2.675	-2.068	0.687	2.675	-2.068	0.687	0	-1	2	0
H28	2.592	-0.315	0.552	2.592	-0.315	0.552	-5	14	-9	0

Sum of the work: 715 meV. Energy above the relaxed shape: 661 meV

**N#C/C=C/C=C/CF**

atom	x (Å)	y (Å)	z (Å)	x0 (Å)	y0 (Å)	z0 (Å)	Fx (meV/Å)	Fy (meV/Å)	Fz (meV/Å)	work (meV)
N1	-3.915	0.023	-2.506	-3.877	-0.088	-2.556	1752	-898	1460	47
C2	-3.060	-0.347	-1.778	-3.048	-0.322	-1.781	-635	532	-628	4
C3	-1.981	-0.700	-0.816	-2.038	-0.625	-0.820	-1688	851	-328	81
C4	-0.900	0.151	-0.772	-0.913	0.105	-0.715	74	-4997	4716	249
C5	0.208	-0.192	0.350	0.122	-0.183	0.253	-6694	2400	-6492	614
C6	1.202	0.569	0.330	1.241	0.546	0.343	5699	3445	-1965	59
C7	2.321	0.196	1.208	2.331	0.289	1.323	-1828	3988	5772	508
F8	1.952	-0.813	2.206	2.041	-0.800	2.120	673	1301	-2158	131
H9	-2.368	-1.511	-0.074	-2.219	-1.472	-0.174	1593	1522	-1320	214
H10	-0.769	0.958	-1.383	-0.764	0.947	-1.380	265	1792	-1619	-12
H11	-0.040	-0.974	0.890	-0.025	-1.019	0.924	-544	-3487	2834	123
H12	1.419	1.465	-0.528	1.399	1.387	-0.324	-752	-2624	2722	388
H13	3.243	0.028	0.814	3.272	0.085	0.809	2303	-1173	-1290	3
H14	2.498	1.223	1.926	2.477	1.152	1.976	-219	-2650	-1703	54

Sum of the work: 2461 meV. Energy above the relaxed shape: 2599 meV

**C=C[C@H](OC)S/C=C\Cl**

atom	x (Å)	y (Å)	z (Å)	x0 (Å)	y0 (Å)	z0 (Å)	Fx (meV/Å)	Fy (meV/Å)	Fz (meV/Å)	work (meV)
C1	1.867	1.346	0.101	1.931	1.567	0.208	5543	5544	6804	1154
C2	1.106	0.925	-0.846	1.188	1.101	-0.794	2640	1710	-1559	218
C3	-0.268	0.819	-0.605	-0.266	0.779	-0.678	-685	-4152	-3004	192
O4	-0.720	1.094	0.540	-0.715	1.071	0.606	4176	1980	5558	171
C5	-1.998	1.109	0.782	-2.126	1.075	0.725	-4181	-3475	-1457	368
S6	-0.793	-0.950	-1.079	-0.580	-0.965	-1.184	1800	-1500	567	173
C7	0.397	-1.690	0.023	0.370	-1.756	0.042	32	-6249	1371	219
C8	0.597	-3.221	0.269	0.558	-3.073	0.105	-9089	14059	-21026	2942
Cl9	0.047	-4.307	-1.076	-0.118	-4.156	-1.052	441	934	1731	55
H10	3.089	1.795	0.025	2.981	1.771	0.062	-3706	-1893	-520	213
H11	1.560	1.937	1.276	1.502	1.755	1.180	281	-2758	-3503	411
H12	1.660	1.189	-1.766	1.620	0.910	-1.767	-1339	-1431	-308	227
H13	-0.805	1.219	-1.336	-0.837	1.338	-1.430	-2253	2491	-3445	346
H14	-2.476	1.806	0.107	-2.568	1.796	0.032	-843	-262	-483	58
H15	-2.351	-0.042	0.739	-2.540	0.085	0.526	-97	2544	-496	224
H16	-2.256	1.377	1.737	-2.351	1.370	1.745	101	977	2444	2
H17	0.899	-1.082	0.782	0.813	-1.121	0.797	-460	-4	-302	18
H18	0.877	-3.546	0.966	1.137	-3.547	0.880	7637	-8514	17629	239

Sum of the work: 7229 meV. Energy above the relaxed shape: 7290 meV

**C[C@H](O)[C@@H](O)c1ccccc1**

atom	x (Å)	y (Å)	z (Å)	x0 (Å)	y0 (Å)	z0 (Å)	Fx (meV/Å)	Fy (meV/Å)	Fz (meV/Å)	work (meV)
C1	1.867	1.420	-0.330	1.949	1.455	-0.305	3665	554	572	167
C2	1.619	0.221	-1.144	1.615	0.244	-1.142	-1256	-206	-1040	-1
O3	2.218	0.416	-2.408	2.217	0.426	-2.412	-117	-1136	-1107	-3
C4	0.127	0.003	-1.357	0.114	0.041	-1.317	-1805	1370	1434	66
O5	-0.074	-1.085	-2.201	0.000	-1.067	-2.211	3549	-224	-71	130
C6	-0.643	-0.155	-0.026	-0.596	-0.210	-0.014	2895	-5207	-1306	203
C7	-1.372	0.778	0.560	-1.375	0.787	0.568	-1037	1048	317	8
C8	-1.980	0.481	1.764	-2.003	0.570	1.791	-2527	6415	629	323
C9	-1.775	-0.606	2.458	-1.860	-0.651	2.438	-1042	-4037	2924	106
C10	-1.084	-1.691	1.909	-1.088	-1.654	1.859	980	5057	-5537	230
C11	-0.500	-1.483	0.577	-0.459	-1.435	0.639	-1554	2061	2863	106
H12	1.470	2.292	-0.798	1.513	2.351	-0.747	-254	680	-127	11
H13	3.051	1.536	-0.237	3.029	1.583	-0.273	-2426	-23	-397	33
H14	1.555	1.305	0.687	1.576	1.343	0.711	-546	-2	488	0
H15	2.008	-0.618	-0.613	2.012	-0.661	-0.666	470	-1039	143	19
H16	1.873	-0.281	-3.032	1.873	-0.270	-2.980	482	1060	1170	36
H17	-0.311	0.923	-1.778	-0.292	0.943	-1.789	434	-62	-380	6
H18	-0.947	-1.265	-2.384	-0.931	-1.236	-2.368	-2902	-231	-336	-29
H19	-1.492	1.689	0.030	-1.489	1.736	0.062	-316	901	12	21
H20	-2.645	1.342	2.284	-2.607	1.352	2.231	1540	-2042	-1390	56
H21	-2.358	-0.751	3.416	-2.350	-0.823	3.386	1041	187	-1080	14
H22	-0.989	-2.538	2.375	-0.979	-2.607	2.358	550	-4608	2503	140
H23	0.108	-2.215	0.101	0.133	-2.217	0.182	178	-519	-285	-9

Sum of the work: 1634 meV. Energy above the relaxed shape: 1646 meV